Enthalpies of isomers, calculated (gas phase, 298.15 K)

**C15H22N2OS (±3 kJ/mol)**

isomer: ΔH relative to the lowest isomer listed (kJ/mol)
CC(=O)[C@H]1CCC[C@H](C#C[C@H]2N[C@@H]3NCC[C@@H]3S2)C1: 246.2
CC(C)[C@H]1C[C@@H](C(=O)Nc2ccncc2)[C@H](C)CS1: 11.6
C[C@H]1CCC[C@](S)(NC(=O)Nc2ccccc2)CC1: 0.0

**C6H7NO4 (±0.9 kJ/mol)**

NC(=O)/C=C/[C@H](C=O)C(=O)O: 18.3
NC(=O)/C=C\[C@H](C=O)C(=O)O: 0.0

**C7H12OS (±1.7 kJ/mol)**

S[C@]12CCCO[C@H]1CC2: 94.2
C[C@]12CCS[C@H]1CCO2: 0.0

**C12H18N4O4S2Si (±1.4 kJ/mol)**

CO[C@H](C(=O)Oc1nnsn1)[Si@@](C)(CCCO)c1ncsc1C: 1.8
CO[C@H](C(=O)Oc1nnsn1)[Si@](C)(CCCO)c1ncsc1C: 0.0

**C15H25N3O4 (±1.3 kJ/mol)**

O=C(OC1CCCC1)N1CCCN[C@]2([N+](=O)[O-])CCCC[C@@H]12: 12.2
O=C(OC1CCCC1)N1CCCN[C@]2([N+](=O)[O-])CCCC[C@H]12: 0.0

**C7H12O2S (±0.8 kJ/mol)**

C=C(C)/C=C\[C@H](O)[S@](C)=O: 18.8
C=C(C)/C=C\[C@H](O)[S@@](C)=O: 14.5
C=C(C)/C=C/[C@H](O)[S@](C)=O: 3.9
C=C(C)/C=C/[C@H](O)[S@@](C)=O: 0.0

**C2H5N3Si (±0.7 kJ/mol)**

[N-]=[N+]=N/C=C\[SiH3]: 3.0
[N-]=[N+]=N/C=C/[SiH3]: 0.0

**C7H10N6O2 (±3 kJ/mol)**

NNc1ncc(Oc2cocc2NN)[nH]1: 258.0
OCCn1ccc(COc2nn[nH]n2)n1: 142.0
N#C[C@H]1C[C@H](OCn2ncnn2)OCN1: 140.1
NC(=O)N1CCc2nnc(NO)nc2C1: 80.4
OCCc1nnc(NCn2cncn2)o1: 25.2
NCC(=O)Nc1cnnc(C(=O)CN)n1: 0.0